**Calculated electron affinities of radicals (isolated molecules, 298.15 K, ±0.02 eV)**

radical: anion | electron affinity (eV)
O=C1C=C(C2CC2)C=C[N]1: O=c1cc(C2CC2)cc[n-]1 | 2.691
COc1ccc(CC(=N[O])[N+](=O)[O-])cc1: COc1ccc(CC(=N[O-])[N+](=O)[O-])cc1 | 2.877
[O]Nc1ccnnc1: [O-]Nc1ccnnc1 | 1.892
O[N]c1ccnnc1: O[N-]c1ccnnc1 | 2.248